Computed bond lengths and angles (isolated molecules, atoms numbered as in the SMILES, hydrogens last)

CO[C@@H](N)[C@@H](C)Oc1noc(NO/C=C\C2CCCCC2)c1F:

bond     length (Å)
C1-O2    1.416
O2-C3    1.421
C3-N4    1.433
C3-C5    1.530
C5-C6    1.509
C5-O7    1.449
O7-C8    1.326
C8:N9    1.311
N9:O10   1.401
O10:C11  1.352
C11-N12  1.392
N12-O13  1.456
O13-C14  1.378
C14=C15  1.332
C15-C16  1.506
C16-C17  1.534
C17-C18  1.525
C18-C19  1.525
C19-C20  1.525
C20-C21  1.525
C11:C22  1.350
C22-F23  1.319
C22:C8   1.421
C21-C16  1.533
C1-H24   1.090
C1-H25   1.086
C1-H26   1.094
C3-H27   1.093
N4-H28   1.012
N4-H29   1.010
C5-H30   1.090
C6-H31   1.087
C6-H32   1.088
C6-H33   1.088
N12-H34  1.013
C14-H35  1.081
C15-H36  1.083
C16-H37  1.095
C17-H38  1.092
C17-H39  1.092
C18-H40  1.091
C18-H41  1.095
C19-H42  1.091
C19-H43  1.094
C20-H44  1.091
C20-H45  1.095
C21-H46  1.092
C21-H47  1.093

angle        value (degrees)
C1-O2-C3     115.0
O2-C3-N4     110.9
O2-C3-C5     111.4
N4-C3-C5     108.2
C3-C5-C6     113.6
C3-C5-O7     109.7
C6-C5-O7     105.4
C5-O7-C8     116.7
O7-C8-N9     125.3
O7-C8-C22    123.5
N9-C8-C22    111.2
C8-N9-O10    105.6
N9-O10-C11   109.2
O10-C11-N12  120.2

CO[C@@H](N)[C@H](C)Oc1noc(NO/C=C/C2CCCCC2)c1F:

bond     length (Å)
C1-O2    1.410
O2-C3    1.421
C3-N4    1.433
C3-C5    1.528
C5-C6    1.508
C5-O7    1.442
O7-C8    1.325
C8:N9    1.311
N9:O10   1.405
O10:C11  1.342
C11-N12  1.388
N12-O13  1.437
O13-C14  1.382
C14=C15  1.328
C15-C16  1.500
C16-C17  1.526
C17-C18  1.525
C18-C19  1.524
C19-C20  1.524
C20-C21  1.524
C11:C22  1.351
C22-F23  1.326
C22:C8   1.420
C21-C16  1.533
C1-H24   1.086
C1-H25   1.094
C1-H26   1.093
C3-H27   1.093
N4-H28   1.011
N4-H29   1.008
C5-H30   1.089
C6-H31   1.087
C6-H32   1.089
C6-H33   1.088
N12-H34  1.014
C14-H35  1.079
C15-H36  1.085
C16-H37  1.098
C17-H38  1.092
C17-H39  1.095
C18-H40  1.094
C18-H41  1.091
C19-H42  1.091
C19-H43  1.094
C20-H44  1.094
C20-H45  1.091
C21-H46  1.095
C21-H47  1.092

angle        value (degrees)
C1-O2-C3     112.9
O2-C3-N4     115.3
O2-C3-C5     103.9
N4-C3-C5     111.7
C3-C5-C6     113.6
C3-C5-O7     110.1
C6-C5-O7     106.0
C5-O7-C8     116.6
O7-C8-N9     125.3
O7-C8-C22    123.7
N9-C8-C22    111.0
C8-N9-O10    105.7
N9-O10-C11   109.0
O10-C11-N12  117.1

CO[C@@H](N)[C@H](C)Oc1noc(NO/C=C\C2CCCCC2)c1F:

bond     length (Å)
C1-O2    1.416
O2-C3    1.419
C3-N4    1.434
C3-C5    1.523
C5-C6    1.512
C5-O7    1.446
O7-C8    1.325
C8:N9    1.310
N9:O10   1.404
O10:C11  1.342
C11-N12  1.390
N12-O13  1.440
O13-C14  1.381
C14=C15  1.330
C15-C16  1.496
C16-C17  1.530
C17-C18  1.525
C18-C19  1.525
C19-C20  1.525
C20-C21  1.525
C11:C22  1.351
C22-F23  1.327
C22:C8   1.419
C21-C16  1.533
C1-H24   1.090
C1-H25   1.094
C1-H26   1.086
C3-H27   1.095
N4-H28   1.011
N4-H29   1.013
C5-H30   1.092
C6-H31   1.087
C6-H32   1.086
C6-H33   1.090
N12-H34  1.013
C14-H35  1.079
C15-H36  1.083
C16-H37  1.094
C17-H38  1.091
C17-H39  1.096
C18-H40  1.094
C18-H41  1.091
C19-H42  1.091
C19-H43  1.094
C20-H44  1.094
C20-H45  1.091
C21-H46  1.091
C21-H47  1.095

angle        value (degrees)
C1-O2-C3     114.6
O2-C3-N4     111.3
O2-C3-C5     110.1
N4-C3-C5     108.3
C3-C5-C6     113.6
C3-C5-O7     105.3
C6-C5-O7     109.7
C5-O7-C8     116.2
O7-C8-N9     125.2
O7-C8-C22    123.8
N9-C8-C22    111.0
C8-N9-O10    105.7
N9-O10-C11   109.0
O10-C11-N12  117.0

CO/C=N/C(=O)CC(F)F:

bond    length (Å)
C1-O2   1.434
O2-C3   1.318
C3=N4   1.275
N4-C5   1.407
C5=O6   1.210
C5-C7   1.508
C7-C8   1.503
C8-F9   1.361
C8-F10  1.359
C1-H11  1.083
C1-H12  1.086
C1-H13  1.087
C3-H14  1.086
C7-H15  1.091
C7-H16  1.089
C8-H17  1.086

angle      value (degrees)
C1-O2-C3   115.7
O2-C3-N4   123.4
C3-N4-C5   114.6
N4-C5-O6   124.4
N4-C5-C7   112.8
O6-C5-C7   122.7
C5-C7-C8   112.2
C7-C8-F9   109.4
C7-C8-F10  109.6
F9-C8-F10  107.0

CC(=O)[C@@H]1C[C@@H](C(=O)O)[C@]2(C(N)(F)F)CCC[C@H]12:

bond     length (Å)
C1-C2    1.507
C2=O3    1.212
C2-C4    1.516
C4-C5    1.535
C5-C6    1.534
C6-C7    1.506
C7=O8    1.207
C7-O9    1.342
C6-C10   1.559
C10-C11  1.524
C11-N12  1.408
C11-F13  1.386
C11-F14  1.363
C10-C15  1.550
C15-C16  1.538
C16-C17  1.525
C17-C18  1.532
C18-C4   1.545
C18-C10  1.548
C1-H19   1.086
C1-H20   1.090
C1-H21   1.091
C4-H22   1.090
C5-H23   1.088
C5-H24   1.087
C6-H25   1.089
O9-H26   0.966
N12-H27  1.014
N12-H28  1.012
C15-H29  1.089
C15-H30  1.086
C16-H31  1.088
C16-H32  1.091
C17-H33  1.090
C17-H34  1.093
C18-H35  1.090

angle       value (degrees)
C1-C2-O3    121.7
C1-C2-C4    115.7
O3-C2-C4    122.6
C2-C4-C5    114.3
C2-C4-C18   110.4
C5-C4-C18   106.3
C4-C5-C6    106.6
C5-C6-C7    113.5
C5-C6-C10   107.1
C7-C6-C10   114.1
C6-C7-O8    125.4
C6-C7-O9    112.2
O8-C7-O9    122.4
C6-C10-C11  113.8